# Calculated proton affinities of C=CCN1CC1N (gas phase, 298.15 K, ±0.4 kcal/mol)

ion formed       atom  proton affinity (kcal/mol)
C=CC[NH+]1CC1N   N     229.2
C=CCN1CC1[NH3+]  N     217.0